# Conformers, computed (isolated molecules, atoms numbered as in the SMILES, hydrogens last, machine-learned potential, ±0.4 kJ/mol)

## N#C[C@H]1C[C@H]2CN[C@H](B(O)O)[C@H]2CCN1

conformer: shape | energy above the lowest (kJ/mol)
1: N7-C8-B9-O10 166°; C8-B9-O10-H24 177°; C8-B9-O11-H25 1°; hydrogen bond O11-H···N7 2.22 Å | 0.00
2: N7-C8-B9-O10 -4°; C8-B9-O10-H24 2°; C8-B9-O11-H25 179°; hydrogen bond O10-H···N7 2.09 Å | 2.44
3: N7-C8-B9-O10 29°; C8-B9-O10-H24 0°; C8-B9-O11-H25 2° | 20.10
4: N7-C8-B9-O10 162°; C8-B9-O10-H24 176°; C8-B9-O11-H25 -178° | 21.97

## N#C[C@H]1C[C@H]2CN[C@H](B(O)O)[C@@H]2CCN1

1: N7-C8-B9-O10 -29°; C8-B9-O10-H24 -180°; C8-B9-O11-H25 -4° | 0.00
2: N7-C8-B9-O10 -30°; C8-B9-O10-H24 180°; C8-B9-O11-H25 -4° | 5.67
3: N7-C8-B9-O10 -166°; C8-B9-O10-H24 4°; C8-B9-O11-H25 3°; hydrogen bond O11-H···N7 2.28 Å | 9.04
4: N7-C8-B9-O10 -27°; C8-B9-O10-H24 179°; C8-B9-O11-H25 178°; hydrogen bond N7-H···O10 2.28 Å | 9.88
5: N7-C8-B9-O10 -41°; C8-B9-O10-H24 -3°; C8-B9-O11-H25 -5° | 14.68

## N#C[C@H]1C[C@H]2CN[C@@H](B(O)O)[C@@H]2CCN1

1: N7-C8-B9-O10 -26°; C8-B9-O10-H24 -1°; C8-B9-O11-H25 178° | 0.00
2: N7-C8-B9-O10 -158°; C8-B9-O10-H24 4°; C8-B9-O11-H25 178° | 2.24
3: N7-C8-B9-O10 19°; C8-B9-O10-H24 179°; C8-B9-O11-H25 -178°; hydrogen bond N7-H···O10 2.29 Å | 13.73

## O=C(OCBr)c1cccc(C2CC2)c1

1: O1-C2-O3-C4 4°; C2-O3-C4-Br5 85°; O1-C2-C6-C7 2°; C9-C10-C11-C12 -52° | 0.00
2: O1-C2-O3-C4 -4°; C2-O3-C4-Br5 -86°; O1-C2-C6-C7 177°; C9-C10-C11-C12 132° | 0.00
3: O1-C2-O3-C4 -4°; C2-O3-C4-Br5 -84°; O1-C2-C6-C7 -4°; C9-C10-C11-C12 -65° | 0.06
4: O1-C2-O3-C4 0°; C2-O3-C4-Br5 -179°; O1-C2-C6-C7 -1°; C9-C10-C11-C12 -145° | 2.80
5: O1-C2-O3-C4 0°; C2-O3-C4-Br5 -179°; O1-C2-C6-C7 180°; C9-C10-C11-C12 35° | 3.36

## O=C(O)CC1=C[C@H]1C(=O)O

1: O1-C2-O3-H11 180°; O1-C2-C4-C5 147°; C2-C4-C5-C6 -58°; C6-C7-C8-O9 43°; C7-C8-O10-H16 -179°; hydrogen bond O3-H···O9 1.81 Å | 0.00
2: O1-C2-O3-H11 0°; O1-C2-C4-C5 3°; C2-C4-C5-C6 8°; C6-C7-C8-O9 34°; C7-C8-O10-H16 -180° | 1.32
3: O1-C2-O3-H11 0°; O1-C2-C4-C5 -4°; C2-C4-C5-C6 129°; C6-C7-C8-O9 33°; C7-C8-O10-H16 -180° | 1.65
4: O1-C2-O3-H11 -178°; O1-C2-C4-C5 145°; C2-C4-C5-C6 -53°; C6-C7-C8-O9 -144°; C7-C8-O10-H16 180° | 13.09

## CO/C(Cc1ccc([N+](=O)[O-])cc1)=N\CCN

1: C1-O2-C3-C4 -10°; O2-C3-C4-C5 -74°; C3-C4-C5-C6 -43°; C7-C8-N9-O10 -2°; C3-N14-C15-C16 180° | 0.00
2: C1-O2-C3-C4 -15°; O2-C3-C4-C5 -77°; C3-C4-C5-C6 -53°; C7-C8-N9-O10 -180°; C3-N14-C15-C16 102° | 3.42
3: C1-O2-C3-C4 3°; O2-C3-C4-C5 -177°; C3-C4-C5-C6 -95°; C7-C8-N9-O10 -180°; C3-N14-C15-C16 -179° | 3.55
4: C1-O2-C3-C4 -16°; O2-C3-C4-C5 -69°; C3-C4-C5-C6 144°; C7-C8-N9-O10 -1°; C3-N14-C15-C16 90° | 4.26
5: C1-O2-C3-C4 -10°; O2-C3-C4-C5 -74°; C3-C4-C5-C6 -45°; C7-C8-N9-O10 0°; C3-N14-C15-C16 179° | 6.07